Calculated vibrations of CC(C)C[C@@H](Br)N=O, C5H10BrNO (isolated molecules, harmonic)

Harmonic vibrations (cm^-1): 46, 57, 98, 127, 233, 243, 282, 300, 320, 368, 417, 445, 534, 701, 829, 891, 934, 950, 976, 992, 1054, 1136, 1163, 1206, 1228, 1266, 1297, 1349, 1381, 1396, 1410, 1426, 1476, 1495, 1502, 1513, 1520, 1582, 3011, 3028, 3030, 3048, 3082, 3102, 3107, 3114, 3117, 3126
Zero-point energy: 4.024 eV
Entropy at 298.15 K (vibrations below 60 cm^-1 counted as 60): 417.8 J/(mol K)
Rotational constants (GHz): 1.662, 0.889, 0.674